Molecules in contact, computed (gas phase, best geometry found, against the relaxed molecules far apart, ±0.1 kcal/mol)

pair	interaction energy (kcal/mol)	closest contact
C#C/C=C/O with CC(N)=O	-12.3	H···O 1.74 Å
CC(=O)[O-] with O	-19.7	O···H 1.96 Å
FC(F)F with Oc1ccccn1	-4.9	F···H 2.05 Å
C[SiH2][N+](=O)[O-] with Cl	-5.0	O···H 1.94 Å
N#C/C=C/P with ClC(Cl)Cl	-5.7	N···H 2.30 Å
Cl/C=C/C=C/Br with F	-4.1	H···H 2.36 Å